Computed deprotonation enthalpies (gas phase, 298.15 K, ±1.9 kJ/mol):

CC(=O)NC1CCC1=O:

| ion formed | atom | deprotonation enthalpy (kJ/mol) |
| --- | --- | --- |
| CC(=O)[N-]C1CCC1=O | N | 1468.7 |
| CC(=O)N[C-]1CCC1=O | C | 1470.3 |
| CC(=O)NC1C[CH-]C1=O | C | 1486.5 |
| [CH2-]C(=O)NC1CCC1=O | C | 1542.2 |

CC(C)C1CCC1=O:

| ion formed | atom | deprotonation enthalpy (kJ/mol) |
| --- | --- | --- |
| CC(C)C1C[CH-]C1=O | C | 1523.8 |
| CC(C)[C-]1CCC1=O | C | 1527.4 |

CC1CCC1=O:

| ion formed | atom | deprotonation enthalpy (kJ/mol) |
| --- | --- | --- |
| CC1C[CH-]C1=O | C | 1530.7 |
| C[C-]1CCC1=O | C | 1531.5 |